Reaction energies (computed, gas phase, 298.15 K, machine-learned potential, ±0.03 eV)

| reaction | type | heat of reaction (eV) |
| --- | --- | --- |
| O=CCC(=O)C(F)F + CO = COC(O)CC(=O)C(F)F | addition of methanol to the carbonyl group | -0.658 |
| O=CCC(=O)C(F)F + NO = O=CCC(=NO)C(F)F + O | oxime formation | -0.667 |
| O=CCC(=O)C(F)F + NO = O=C(CC=NO)C(F)F + O | oxime formation | -0.641 |
| O=CCC(=O)C(F)F + C = CC(=O)CC=O + FCF | exchange of groups with methane | 0.003 |
| O=CCC(=O)C(F)F + ClCl = O=CCC(=O)C(F)(F)Cl + Cl | chlorination of a saturated carbon | -1.218 |
| O=CCC(=O)C(F)F + C#N = N#CC(O)CC(=O)C(F)F | addition of hydrogen cyanide to the carbonyl group | -0.660 |
| O=CCC(=O)C(F)F + ClCl = O=CC(Cl)C(=O)C(F)F + Cl | chlorination of a saturated carbon | -1.005 |
| O=CCC(=O)C(F)F + [H][H] = O=C(CCO)C(F)F | hydrogenation of the C=O bond | -0.921 |